# Computed conformers (isolated molecules, atoms numbered as in the SMILES, hydrogens last, ±0.4 kJ/mol)

## COc1ccccc1C(=O)[C@H]1CCC[C@H](C)CO1

| conformer | shape | ΔE (kJ/mol) |
| --- | --- | --- |
| 1 | C1-O2-C3-C4 -15°; C7-C8-C9-O10 -38°; C8-C9-C11-C12 -158° | 0.0 |
| 2 | C1-O2-C3-C4 -5°; C7-C8-C9-O10 -37°; C8-C9-C11-C12 -161° | 0.1 |
| 3 | C1-O2-C3-C4 -4°; C7-C8-C9-O10 -34°; C8-C9-C11-C12 -163° | 0.1 |

## O=C(CS)SCO

| conformer | shape | ΔE (kJ/mol) |
| --- | --- | --- |
| 1 | O1-C2-C3-S4 -65°; C2-C3-S4-H10 58°; O1-C2-S5-C6 -2°; C2-S5-C6-O7 66°; S5-C6-O7-H13 -71°; hydrogen bond O7-H···O1 2.15 Å | 0.0 |
| 2 | O1-C2-C3-S4 46°; C2-C3-S4-H10 -51°; O1-C2-S5-C6 4°; C2-S5-C6-O7 -67°; S5-C6-O7-H13 70°; hydrogen bond O7-H···O1 2.15 Å | 0.2 |
| 3 | O1-C2-C3-S4 -92°; C2-C3-S4-H10 -68°; O1-C2-S5-C6 6°; C2-S5-C6-O7 -67°; S5-C6-O7-H13 70°; hydrogen bond O7-H···O1 2.14 Å | 1.1 |
| 4 | O1-C2-C3-S4 -86°; C2-C3-S4-H10 60°; O1-C2-S5-C6 8°; C2-S5-C6-O7 80°; S5-C6-O7-H13 59° | 13.1 |

## CSC[C@](N)(O)[N+](=O)[O-]

| conformer | shape | ΔE (kJ/mol) |
| --- | --- | --- |
| 1 | C1-S2-C3-C4 -87°; S2-C3-C4-N5 -177°; C3-C4-N5-H15 61°; C3-C4-O6-H17 -104°; C3-C4-N7-O8 -62°; hydrogen bond O6-H···O9 1.89 Å | 0.0 |
| 2 | C1-S2-C3-C4 94°; S2-C3-C4-N5 -48°; C3-C4-N5-H15 63°; C3-C4-O6-H17 -72°; C3-C4-N7-O8 -103°; hydrogen bond O6-H···O9 2.12 Å | 2.1 |
| 3 | C1-S2-C3-C4 161°; S2-C3-C4-N5 -60°; C3-C4-N5-H15 179°; C3-C4-O6-H17 -75°; C3-C4-N7-O8 -97°; hydrogen bond O6-H···O9 2.07 Å | 5.3 |
| 4 | C1-S2-C3-C4 -142°; S2-C3-C4-N5 178°; C3-C4-N5-H15 -170°; C3-C4-O6-H17 -52°; C3-C4-N7-O8 -79° | 6.0 |
| 5 | C1-S2-C3-C4 59°; S2-C3-C4-N5 43°; C3-C4-N5-H15 44°; C3-C4-O6-H17 -82°; C3-C4-N7-O8 -82°; hydrogen bond O6-H···O9 1.97 Å | 6.3 |

## COCCSCNC(C)=O

| conformer | shape | ΔE (kJ/mol) |
| --- | --- | --- |
| 1 | C1-O2-C3-C4 77°; O2-C3-C4-S5 71°; C3-C4-S5-C6 -75°; C4-S5-C6-N7 86°; S5-C6-N7-C8 99°; hydrogen bond N7-H···O2 2.01 Å | 0.0 |
| 2 | C1-O2-C3-C4 -82°; O2-C3-C4-S5 -66°; C3-C4-S5-C6 89°; C4-S5-C6-N7 85°; S5-C6-N7-C8 -98° | 4.0 |
| 3 | C1-O2-C3-C4 -179°; O2-C3-C4-S5 66°; C3-C4-S5-C6 -86°; C4-S5-C6-N7 -99°; S5-C6-N7-C8 82° | 4.4 |
| 4 | C1-O2-C3-C4 -83°; O2-C3-C4-S5 -82°; C3-C4-S5-C6 99°; C4-S5-C6-N7 -76°; S5-C6-N7-C8 105° | 4.9 |
| 5 | C1-O2-C3-C4 176°; O2-C3-C4-S5 55°; C3-C4-S5-C6 48°; C4-S5-C6-N7 -82°; S5-C6-N7-C8 -156°; hydrogen bond N7-H···O2 2.17 Å | 6.6 |

## O=C(O)c1cc2ccncc2cc1C/C=N/O

| conformer | shape | ΔE (kJ/mol) |
| --- | --- | --- |
| 1 | O1-C2-O3-H18 1°; O1-C2-C4-C5 -165°; C12-C13-C14-C15 96°; C13-C14-C15-N16 -111°; C15-N16-O17-H27 178° | 0.0 |
| 2 | O1-C2-O3-H18 0°; O1-C2-C4-C5 -156°; C12-C13-C14-C15 -111°; C13-C14-C15-N16 4°; C15-N16-O17-H27 -180° | 1.7 |
| 3 | O1-C2-O3-H18 -1°; O1-C2-C4-C5 161°; C12-C13-C14-C15 18°; C13-C14-C15-N16 -115°; C15-N16-O17-H27 179° | 3.6 |

## C#CC/C=C/C=C/C=C/COC

| conformer | shape | ΔE (kJ/mol) |
| --- | --- | --- |
| 1 | C2-C3-C4-C5 0°; C4-C5-C6-C7 180°; C6-C7-C8-C9 180°; C8-C9-C10-O11 -122°; C9-C10-O11-C12 70° | 0.0 |
| 2 | C2-C3-C4-C5 0°; C4-C5-C6-C7 180°; C6-C7-C8-C9 179°; C8-C9-C10-O11 0°; C9-C10-O11-C12 180° | 0.7 |
| 3 | C2-C3-C4-C5 -124°; C4-C5-C6-C7 -180°; C6-C7-C8-C9 -180°; C8-C9-C10-O11 -121°; C9-C10-O11-C12 70° | 2.6 |
| 4 | C2-C3-C4-C5 -122°; C4-C5-C6-C7 -179°; C6-C7-C8-C9 -179°; C8-C9-C10-O11 123°; C9-C10-O11-C12 -69° | 2.6 |
| 5 | C2-C3-C4-C5 121°; C4-C5-C6-C7 179°; C6-C7-C8-C9 180°; C8-C9-C10-O11 0°; C9-C10-O11-C12 180° | 3.1 |